**Computed enthalpies of isomers of C4H5NO (gas phase, 298.15 K, machine-learned potential, ±1.2 kJ/mol)**

{"isomer": "Cc1cnco1", "delta_h_relative_to_the_lowest_isomer_listed_kj_per_mol": 0.0}
{"isomer": "Cc1cocn1", "delta_h_relative_to_the_lowest_isomer_listed_kj_per_mol": 3.3}
{"isomer": "N#CC[C@H]1CO1", "delta_h_relative_to_the_lowest_isomer_listed_kj_per_mol": 113.5}
{"isomer": "CC(=O)[C@H]1C=N1", "delta_h_relative_to_the_lowest_isomer_listed_kj_per_mol": 162.5}
{"isomer": "[C-]#[N+]C[C@H]1CO1", "delta_h_relative_to_the_lowest_isomer_listed_kj_per_mol": 210.3}
{"isomer": "C#C[C@H]1N[C@@H]1O", "delta_h_relative_to_the_lowest_isomer_listed_kj_per_mol": 251.6}
{"isomer": "C=CCC#[N+][O-]", "delta_h_relative_to_the_lowest_isomer_listed_kj_per_mol": 275.5}
{"isomer": "C1=N[C@H]1[C@H]1CO1", "delta_h_relative_to_the_lowest_isomer_listed_kj_per_mol": 289.4}